Isomers (computed, isolated molecules, 298.15 K)

**C12H14F3N3OS (±1.3 kJ/mol)**

isomer: relative enthalpy (kJ/mol)
CSc1ccnc(NC(=O)[C@@H]2C[C@@H](C(F)(F)F)CN2)c1: 0.0
CSc1ccnc(NC(=O)[C@@H]2C[C@H](C(F)(F)F)CN2)c1: 9.9

**C10H10F2O (±1 kJ/mol)**

FC(F)[C@@H]1O[C@H]1Cc1ccccc1: 0.0
FC(F)[C@@H]1O[C@@H]1Cc1ccccc1: 5.8

**C14H18NP (±3 kJ/mol)**

CP(C)[C@@H]1CC[C@H](c2ccc(C#N)cc2)C1: 0.0
CP(C)[C@H]1C=C[C@H](c2ccc(N)cc2)C=C1: 58.0
CP(C)/C=C/C=C/C=C/c1ccc(N)cc1: 97.4

**C11H12O (±0.9 kJ/mol)**

CC(=O)C/C=C/c1ccccc1: 0.0
CC(=O)C/C=C\c1ccccc1: 5.7

**C6H3N (±1.4 kJ/mol)**

C#CC#CCC#N: 0.0
C#CC=C=CC#N: 4.6
C#CC1=C[C@@H]1C#N: 70.1

**C5H10O (±1.2 kJ/mol)**

CC(=O)C(C)C: 0.0
hydroxycyclopentane, OC1CCCC1: 19.2
CC/C=C/OC: 109.7
C=CCOCC: 120.3
C/C=C/COC: 122.9